Bond lengths and angles, computed (gas phase, atoms numbered as in the SMILES, hydrogens last)

CC(C)[C@@H]1O[C@@H]1[S@@](C)=O:

bond: length (Å)
- C1-C2: 1.524
- C2-C3: 1.525
- C2-C4: 1.501
- C4-O5: 1.443
- O5-C6: 1.418
- C6-S7: 1.799
- S7-C8: 1.794
- S7=O9: 1.482
- C6-C4: 1.461
- C1-H10: 1.089
- C1-H11: 1.092
- C1-H12: 1.089
- C2-H13: 1.091
- C3-H14: 1.090
- C3-H15: 1.089
- C3-H16: 1.092
- C4-H17: 1.087
- C6-H18: 1.088
- C8-H19: 1.088
- C8-H20: 1.087
- C8-H21: 1.089

angle: value (degrees)
- C1-C2-C3: 111.9
- C1-C2-C4: 109.7
- C3-C2-C4: 109.3
- C2-C4-O5: 117.6
- C2-C4-C6: 124.0
- O5-C4-C6: 58.5
- C4-O5-C6: 61.4
- O5-C6-S7: 116.0
- O5-C6-C4: 60.1
- S7-C6-C4: 120.8
- C6-S7-C8: 94.2
- C6-S7-O9: 105.2
- C8-S7-O9: 107.4

CC(C)[C@@H]1O[C@@H]1[S@](C)=O:

bond: length (Å)
- C1-C2: 1.524
- C2-C3: 1.524
- C2-C4: 1.502
- C4-O5: 1.443
- O5-C6: 1.414
- C6-S7: 1.806
- S7-C8: 1.796
- S7=O9: 1.479
- C6-C4: 1.465
- C1-H10: 1.092
- C1-H11: 1.089
- C1-H12: 1.089
- C2-H13: 1.087
- C3-H14: 1.092
- C3-H15: 1.089
- C3-H16: 1.090
- C4-H17: 1.089
- C6-H18: 1.089
- C8-H19: 1.087
- C8-H20: 1.089
- C8-H21: 1.086

angle: value (degrees)
- C1-C2-C3: 111.7
- C1-C2-C4: 108.8
- C3-C2-C4: 109.4
- C2-C4-O5: 117.8
- C2-C4-C6: 126.0
- O5-C4-C6: 58.2
- C4-O5-C6: 61.7
- O5-C6-S7: 119.5
- O5-C6-C4: 60.1
- S7-C6-C4: 125.3
- C6-S7-C8: 93.7
- C6-S7-O9: 111.0
- C8-S7-O9: 106.4

CC(C)[C@@H]1O[C@H]1[S@@](C)=O:

bond: length (Å)
- C1-C2: 1.524
- C2-C3: 1.524
- C2-C4: 1.501
- C4-O5: 1.443
- O5-C6: 1.416
- C6-S7: 1.806
- S7-C8: 1.795
- S7=O9: 1.480
- C6-C4: 1.458
- C1-H10: 1.089
- C1-H11: 1.090
- C1-H12: 1.091
- C2-H13: 1.093
- C3-H14: 1.089
- C3-H15: 1.091
- C3-H16: 1.089
- C4-H17: 1.087
- C6-H18: 1.087
- C8-H19: 1.086
- C8-H20: 1.089
- C8-H21: 1.088

angle: value (degrees)
- C1-C2-C3: 111.6
- C1-C2-C4: 109.6
- C3-C2-C4: 109.8
- C2-C4-O5: 116.8
- C2-C4-C6: 122.2
- O5-C4-C6: 58.4
- C4-O5-C6: 61.3
- O5-C6-S7: 116.6
- O5-C6-C4: 60.2
- S7-C6-C4: 118.2
- C6-S7-C8: 94.6
- C6-S7-O9: 107.4
- C8-S7-O9: 106.8

CC(C)[C@@H]1O[C@H]1[S@](C)=O:

bond: length (Å)
- C1-C2: 1.523
- C2-C3: 1.524
- C2-C4: 1.501
- C4-O5: 1.442
- O5-C6: 1.418
- C6-S7: 1.796
- S7-C8: 1.794
- S7=O9: 1.482
- C6-C4: 1.458
- C1-H10: 1.091
- C1-H11: 1.089
- C1-H12: 1.089
- C2-H13: 1.093
- C3-H14: 1.090
- C3-H15: 1.089
- C3-H16: 1.091
- C4-H17: 1.087
- C6-H18: 1.088
- C8-H19: 1.087
- C8-H20: 1.088
- C8-H21: 1.089

angle: value (degrees)
- C1-C2-C3: 111.8
- C1-C2-C4: 110.2
- C3-C2-C4: 109.3
- C2-C4-O5: 116.9
- C2-C4-C6: 121.8
- O5-C4-C6: 58.5
- C4-O5-C6: 61.3
- O5-C6-S7: 115.0
- O5-C6-C4: 60.2
- S7-C6-C4: 119.3
- C6-S7-C8: 94.6
- C6-S7-O9: 105.8
- C8-S7-O9: 107.2

OCc1cc(O)ccc1Br:

bond: length (Å)
- O1-C2: 1.417
- C2-C3: 1.502
- C3:C4: 1.392
- C4:C5: 1.390
- C5-O6: 1.363
- C5:C7: 1.389
- C7:C8: 1.387
- C8:C9: 1.388
- C9-Br10: 1.895
- C9:C3: 1.392
- O1-H11: 0.958
- C2-H12: 1.094
- C2-H13: 1.094
- C4-H14: 1.082
- O6-H15: 0.959
- C7-H16: 1.080
- C8-H17: 1.080

angle: value (degrees)
- O1-C2-C3: 109.3
- C2-C3-C4: 120.7
- C2-C3-C9: 121.1
- C4-C3-C9: 118.2
- C3-C4-C5: 120.6
- C4-C5-O6: 122.1
- C4-C5-C7: 120.6
- O6-C5-C7: 117.4
- C5-C7-C8: 119.3
- C7-C8-C9: 119.8
- C8-C9-Br10: 118.6
- C8-C9-C3: 121.5
- Br10-C9-C3: 119.9

CC[C@@H]1C[C@@](C)(OC(F)(F)F)[C@@](O)(S)C[C@@H]1[C@H](OC(N)=O)P(C)C:

bond: length (Å)
- C1-C2: 1.524
- C2-C3: 1.533
- C3-C4: 1.526
- C4-C5: 1.531
- C5-C6: 1.515
- C5-O7: 1.462
- O7-C8: 1.331
- C8-F9: 1.336
- C8-F10: 1.344
- C8-F11: 1.327
- C5-C12: 1.555
- C12-O13: 1.406
- C12-S14: 1.837
- C12-C15: 1.536
- C15-C16: 1.539
- C16-C17: 1.548
- C17-O18: 1.449
- O18-C19: 1.337
- C19-N20: 1.350
- C19=O21: 1.217
- C17-P22: 1.861
- P22-C23: 1.837
- P22-C24: 1.836
- C16-C3: 1.540
- C1-H25: 1.090
- C1-H26: 1.089
- C1-H27: 1.090
- C2-H28: 1.090
- C2-H29: 1.093
- C3-H30: 1.095
- C4-H31: 1.090
- C4-H32: 1.091
- C6-H33: 1.087
- C6-H34: 1.086
- C6-H35: 1.088
- O13-H36: 0.972
- S14-H37: 1.336
- C15-H38: 1.091
- C15-H39: 1.089
- C16-H40: 1.096
- C17-H41: 1.089
- N20-H42: 1.002
- N20-H43: 1.001
- C23-H44: 1.091
- C23-H45: 1.090
- C23-H46: 1.089
- C24-H47: 1.089
- C24-H48: 1.091
- C24-H49: 1.090

angle: value (degrees)
- C1-C2-C3: 111.7
- C2-C3-C4: 112.3
- C2-C3-C16: 115.9
- C4-C3-C16: 112.1
- C3-C4-C5: 112.9
- C4-C5-C6: 111.4
- C4-C5-O7: 108.1
- C4-C5-C12: 109.4
- C6-C5-O7: 113.1
- C6-C5-C12: 112.0
- O7-C5-C12: 102.4
- C5-O7-C8: 121.9
- O7-C8-F9: 113.7
- O7-C8-F10: 113.5